## Bond strengths, calculated (gas phase, 298.15 K, machine-learned potential, ±2 kJ/mol)

### CN(C)C1CCC(C#N)CC1

bond	radicals formed	bond dissociation enthalpy (kJ/mol)
C-C	CN(C)C1CC[CH]CC1 + [C]#N	506
C-H	CN(C)C1C[CH]C(C#N)CC1 + [H]	420
C-H	CN(C)C1[CH]CC(C#N)CC1 + [H]	415
C-H	CN(C)[C]1CCC(C#N)CC1 + [H]	385
C-H	[CH2]N(C)C1CCC(C#N)CC1 + [H]	382
C-H	CN(C)C1CC[C](C#N)CC1 + [H]	380
C-N	C[N]C + N#CC1CC[CH]CC1	325
C-N	[CH3] + C[N]C1CCC(C#N)CC1	320

### C[Si](C)(C)n1ccc(=O)cc1

bond	radicals formed	bond dissociation enthalpy (kJ/mol)
C-H	C[Si](C)(C)n1c[c]c(=O)cc1 + [H]	482
C-H	C[Si](C)(C)n1[c]cc(=O)cc1 + [H]	459
C-H	[CH2][Si](C)(C)n1ccc(=O)cc1 + [H]	425
N-Si	C[Si](C)C + O=C1C=C[N]C=C1	402
C-Si	[CH3] + C[Si](C)n1ccc(=O)cc1	400

### CC#C[SiH2]OC[Si](C)(C)C

bond	radicals formed	bond dissociation enthalpy (kJ/mol)
C-Si	[C]#CC + C[Si](C)(C)CO[SiH2]	550
C-C	[CH3] + [C]#C[SiH2]OC[Si](C)(C)C	523
O-Si	CC#C[SiH2] + C[Si](C)(C)C[O]	436
C-H	[CH2][Si](C)(C)CO[SiH2]C#CC + [H]	423
C-Si	CC#C[SiH2]OC[Si](C)C + [CH3]	389
Si-H	CC#C[SiH]OC[Si](C)(C)C + [H]	387
C-H	CC#C[SiH2]O[CH][Si](C)(C)C + [H]	384
C-O	CC#C[SiH2][O] + [CH2][Si](C)(C)C	379
C-H	[CH2]C#C[SiH2]OC[Si](C)(C)C + [H]	379
C-Si	[CH2]O[SiH2]C#CC + C[Si](C)C	355

### CN(C)COC(=O)NCc1ccccc1

bond	radicals formed	bond dissociation enthalpy (kJ/mol)
C-H	CN(C)COC(=O)NCc1cc[c]cc1 + [H]	472
C-H	CN(C)COC(=O)NCc1c[c]ccc1 + [H]	471
C-H	CN(C)COC(=O)NCc1[c]cccc1 + [H]	470
N-H	CN(C)COC(=O)[N]Cc1ccccc1 + [H]	451
C-N	CN(C)CO[C]=O + [NH]Cc1ccccc1	421
C-O	CN(C)C[O] + O=[C]NCc1ccccc1	417
C-C	[CH2]NC(=O)OCN(C)C + [c]1ccccc1	407
C-H	CN(C)[CH]OC(=O)NCc1ccccc1 + [H]	405
C-H	[CH2]N(C)COC(=O)NCc1ccccc1 + [H]	391
C-O	[CH2]N(C)C + [O]C(=O)NCc1ccccc1	360
C-N	C[N]C + [CH2]OC(=O)NCc1ccccc1	351
C-N	CN(C)COC([NH])=O + [CH2]c1ccccc1	350
C-H	CN(C)COC(=O)N[CH]c1ccccc1 + [H]	348
C-N	[CH3] + C[N]COC(=O)NCc1ccccc1	342

### COc1ccc2cc(C(C)(C)C)oc2c1

bond	radicals formed	bond dissociation enthalpy (kJ/mol)
C-H	COc1ccc2[c]c(C(C)(C)C)oc2c1 + [H]	501
C-H	COc1[c]c2oc(C(C)(C)C)cc2cc1 + [H]	481
C-H	COc1[c]cc2cc(C(C)(C)C)oc2c1 + [H]	475
C-H	COc1c[c]c2cc(C(C)(C)C)oc2c1 + [H]	474
C-C	COc1ccc2c[c]oc2c1 + C[C](C)C	461
C-H	[CH2]C(C)(C)c1cc2ccc(OC)cc2o1 + [H]	430
C-O	C[O] + CC(C)(C)c1cc2cc[c]cc2o1	424
C-H	[CH2]Oc1ccc2cc(C(C)(C)C)oc2c1 + [H]	408
C-C	COc1ccc2cc([C](C)C)oc2c1 + [CH3]	303
C-O	[CH3] + CC(C)(C)c1cc2ccc([O])cc2o1	253

### CSc1nc(C(O)c2scc(N(C)C)c2C=NO)no1

bond	radicals formed	bond dissociation enthalpy (kJ/mol)
C-H	CSc1nc(C(O)c2s[c]c(N(C)C)c2C=NO)no1 + [H]	494
C-C	CSc1nc(C(O)c2[c]c(N(C)C)cs2)no1 + [CH]=NO	483
O-H	CSc1nc(C([O])c2scc(N(C)C)c2C=NO)no1 + [H]	466
C-H	CSc1nc(C(O)c2scc(N(C)C)c2[C]=NO)no1 + [H]	435
C-N	CSc1nc(C(O)c2sc[c]c2C=NO)no1 + C[N]C	408
C-H	[CH2]Sc1nc(C(O)c2scc(N(C)C)c2C=NO)no1 + [H]	404
C-S	C[S] + CN(C)c1csc(C(O)c2n[c]on2)c1C=NO	397
C-C	CSc1nc([CH]O)no1 + CN(C)c1cs[c]c1C=NO	396
C-H	[CH2]N(C)c1csc(C(O)c2noc(SC)n2)c1C=NO + [H]	391
O-H	CSc1nc(C(O)c2scc(N(C)C)c2C=N[O])no1 + [H]	367
C-C	CSc1n[c]no1 + CN(C)c1csc([CH]O)c1C=NO	361
C-S	[CH3] + CN(C)c1csc(C(O)c2noc([S])n2)c1C=NO	313
C-H	CSc1nc([C](O)c2scc(N(C)C)c2C=NO)no1 + [H]	311
C-O	CSc1nc([CH]c2scc(N(C)C)c2C=NO)no1 + [OH]	309
C-N	C[N]c1csc(C(O)c2noc(SC)n2)c1C=NO + [CH3]	290
N-O	CSc1nc(C(O)c2scc(N(C)C)c2C=[N])no1 + [OH]	270